**Bond lengths and angles (computed, isolated molecules, atoms numbered as in the SMILES, hydrogens last)**

C[S@](=O)[C@@H]1C(=O)NC(=O)[C@H]1CCl:

| bond | length (Å) |
| --- | --- |
| C1-S2 | 1.789 |
| S2=O3 | 1.482 |
| S2-C4 | 1.824 |
| C4-C5 | 1.519 |
| C5=O6 | 1.205 |
| C5-N7 | 1.379 |
| N7-C8 | 1.386 |
| C8=O9 | 1.201 |
| C8-C10 | 1.523 |
| C10-C11 | 1.513 |
| C11-Cl12 | 1.787 |
| C10-C4 | 1.528 |
| C1-H13 | 1.089 |
| C1-H14 | 1.087 |
| C1-H15 | 1.089 |
| C4-H16 | 1.091 |
| N7-H17 | 1.008 |
| C10-H18 | 1.095 |
| C11-H19 | 1.085 |
| C11-H20 | 1.085 |

| angle | value (degrees) |
| --- | --- |
| C1-S2-O3 | 107.6 |
| C1-S2-C4 | 96.5 |
| O3-S2-C4 | 104.4 |
| S2-C4-C5 | 112.6 |
| S2-C4-C10 | 109.7 |
| C5-C4-C10 | 105.5 |
| C4-C5-O6 | 127.3 |
| C4-C5-N7 | 107.1 |
| O6-C5-N7 | 125.5 |
| C5-N7-C8 | 114.7 |
| N7-C8-O9 | 125.6 |
| N7-C8-C10 | 107.3 |
| O9-C8-C10 | 127.1 |
| C8-C10-C11 | 112.4 |

C[S@](=O)[C@@H]1C(=O)NC(=O)[C@@H]1CCl:

| bond | length (Å) |
| --- | --- |
| C1-S2 | 1.791 |
| S2=O3 | 1.484 |
| S2-C4 | 1.830 |
| C4-C5 | 1.522 |
| C5=O6 | 1.205 |
| C5-N7 | 1.380 |
| N7-C8 | 1.384 |
| C8=O9 | 1.202 |
| C8-C10 | 1.525 |
| C10-C11 | 1.523 |
| C11-Cl12 | 1.788 |
| C10-C4 | 1.537 |
| C1-H13 | 1.088 |
| C1-H14 | 1.087 |
| C1-H15 | 1.089 |
| C4-H16 | 1.092 |
| N7-H17 | 1.008 |
| C10-H18 | 1.089 |
| C11-H19 | 1.085 |
| C11-H20 | 1.085 |

| angle | value (degrees) |
| --- | --- |
| C1-S2-O3 | 106.9 |
| C1-S2-C4 | 95.9 |
| O3-S2-C4 | 104.1 |
| S2-C4-C5 | 114.4 |
| S2-C4-C10 | 115.0 |
| C5-C4-C10 | 105.1 |
| C4-C5-O6 | 127.8 |
| C4-C5-N7 | 106.7 |
| O6-C5-N7 | 125.5 |
| C5-N7-C8 | 114.7 |
| N7-C8-O9 | 125.6 |
| N7-C8-C10 | 107.5 |
| O9-C8-C10 | 126.8 |
| C8-C10-C11 | 108.6 |